**Geometry (computed, isolated molecules, Å, at the energy minimum)**

C#CC/C=N/OC(=O)CF, C6H6FNO2:

16
C6H6FNO2
C 0.8005 -0.2783 -1.9037
H 0.6018 -1.0719 -2.6267
O -1.5389 -0.8650 3.3317
H -1.4654 1.5982 1.4447
C 0.5605 -0.8062 -0.5232
H 4.3256 0.8796 -2.2643
H 1.1771 -1.6092 -0.1309
F -3.0306 1.2205 2.6506
H -2.6949 0.5019 0.8022
C 2.1800 0.1813 -2.0605
C 3.3218 0.5489 -2.1643
C -2.1498 0.7914 1.6979
N -0.3705 -0.2897 0.1706
C -1.3817 -0.3930 2.2510
H 0.1016 0.5331 -2.1004
O -0.4371 -0.9417 1.4253

Rotational constants (GHz): 3.533, 0.485, 0.456

C#CC/C=N\OC(=O)CF, C6H6FNO2:

16
C6H6FNO2
C -0.5276 -1.6960 0.2389
O -1.8676 2.6443 -0.8576
N 0.6213 0.4813 0.0451
H 1.2194 2.6149 -1.1741
C 0.4802 3.0055 -0.4786
H -1.2835 -1.3455 0.9440
C -0.1543 -3.0756 0.5327
F 0.1976 4.3057 -0.7916
H 0.8881 2.9530 0.5285
O -0.7018 0.8647 -0.2848
C 0.6523 -0.7681 0.2910
H 0.4571 -5.2085 0.9898
C -0.8023 2.2029 -0.5671
C 0.1791 -4.2065 0.7763
H 1.6307 -1.1469 0.5548
H -0.9888 -1.6252 -0.7474

Rotational constants (GHz): 5.335, 0.479, 0.442